# Weakest bonds, calculated (isolated molecules, 298.15 K, ±0.4 kcal/mol)

molecule,weakest bond,bond dissociation enthalpy (kcal/mol)
C=COO,O-O,21.8